**Conformers (computed, isolated molecules, atoms numbered as in the SMILES, hydrogens last, ±0.1 kcal/mol)**

**CC(=O)OC/N=C/[SiH3]**

{"conformer": "1", "shape": "C1-C2-O4-C5 -179°; C2-O4-C5-N6 -179°; O4-C5-N6-C7 1°", "energy_above_the_lowest_kcal_per_mol": 0.00}
{"conformer": "2", "shape": "C1-C2-O4-C5 -176°; C2-O4-C5-N6 78°; O4-C5-N6-C7 -131°", "energy_above_the_lowest_kcal_per_mol": 0.47}
{"conformer": "3", "shape": "C1-C2-O4-C5 180°; C2-O4-C5-N6 -180°; O4-C5-N6-C7 -180°", "energy_above_the_lowest_kcal_per_mol": 2.99}
{"conformer": "4", "shape": "C1-C2-O4-C5 -9°; C2-O4-C5-N6 -84°; O4-C5-N6-C7 -2°", "energy_above_the_lowest_kcal_per_mol": 5.16}

**CC(=O)OC/N=C\[SiH3]**

{"conformer": "1", "shape": "C1-C2-O4-C5 -180°; C2-O4-C5-N6 -176°; O4-C5-N6-C7 3°", "energy_above_the_lowest_kcal_per_mol": 0.00}
{"conformer": "2", "shape": "C1-C2-O4-C5 176°; C2-O4-C5-N6 -79°; O4-C5-N6-C7 115°", "energy_above_the_lowest_kcal_per_mol": 1.23}
{"conformer": "3", "shape": "C1-C2-O4-C5 175°; C2-O4-C5-N6 -77°; O4-C5-N6-C7 146°", "energy_above_the_lowest_kcal_per_mol": 1.91}
{"conformer": "4", "shape": "C1-C2-O4-C5 180°; C2-O4-C5-N6 -179°; O4-C5-N6-C7 -180°", "energy_above_the_lowest_kcal_per_mol": 3.11}